# Isomers (computed, gas phase, 298.15 K)

## C20H27NO2 (±1.4 kJ/mol)

isomer: relative enthalpy (kJ/mol)
CC[C@H]1C[C@H]2C[C@H]3CCC[C@@H]3[C@@H](C(=O)Nc3ccccc3)[C@H]2O1: 0
CC[C@H]1C[C@H]2C[C@H]3CCC[C@@H]3[C@@H](C(=O)Nc3ccccc3)[C@@H]2O1: 5
CC[C@H]1C[C@H]2C[C@@H]3CCC[C@@H]3[C@@H](C(=O)Nc3ccccc3)[C@@H]2O1: 8
CC[C@H]1C[C@H]2C[C@H]3CCC[C@@H]3[C@H](C(=O)Nc3ccccc3)[C@H]2O1: 15

## C12H16N4O2S (±1.2 kJ/mol)

C#CN1CC[C@H](Oc2ccccn2)S[C@H]1NCNO: 0
C#CN1CC[C@H](Oc2ccccn2)S[C@@H]1NCNO: 2

## C13H18N6O4 (±4 kJ/mol)

CC[C@H](C[C@H](C(=O)OC)c1nn[nH]c1OC)c1nnncc1O: 0
NN[C@]1(C(=O)O[C@@]2([N+](=O)[O-])CCNc3cnccc32)CCNC1: 71
O=C[C@H]1CC[C@]2(Nc3nccnn3)CC[C@H]([N+](=O)[O-])[C@H]2[C@@H]1NO: 196
CCc1c([N+](=O)[O-])nc(C(C)C)n1/C=C(\C)COc1nnno1: 229

## C12H20FN3O3S (±1.3 kJ/mol)

O=C(CS[C@H]1CN[C@@H]2[C@H]1N[C@@]2(F)[C@H](O)CCO)[C@H]1CN1: 0
O=C(CS[C@H]1CN[C@H]2[C@@H]1N[C@@]2(F)[C@H](O)CCO)[C@@H]1CN1: 18
O=C(CS[C@H]1CN[C@H]2[C@@H]1N[C@@]2(F)[C@@H](O)CCO)[C@@H]1CN1: 26